Electron affinities of radicals (calculated, gas phase, 298.15 K, machine-learned potential, ±0.5 kcal/mol)

radical: anion; electron affinity (kcal/mol)
[O]N1CCC(Br)CC1=O: O=C1CC(Br)CCN1[O-]; 42.9
COC(=O)CNS(=O)(=O)[CH]F: COC(=O)CNS(=O)(=O)[CH-]F; 49.1
COC(=O)[CH]NS(=O)(=O)CF: COC(=O)[CH-]NS(=O)(=O)CF; 52.9
COC(=O)C[N]S(=O)(=O)CF: COC(=O)C[N-]S(=O)(=O)CF; 81.7